## Calculated bond strengths (gas phase, 298.15 K, some bonds left out, machine-learned potential, ±0.5 kcal/mol)

### O=[N+]([O-])C1CCC(C(F)F)C1

bond  radicals formed                                      bond dissociation enthalpy (kcal/mol)
C-F   O=[N+]([O-])C1CCC([CH]F)C1 + [F] (fluorine atom)     121.9
C-H   O=[N+]([O-])C1CCC([C](F)F)C1 + [H] (hydrogen atom)   101.6
C-H   O=[N+]([O-])C1C[CH]C(C(F)F)C1 + [H] (hydrogen atom)  99.3
C-H   O=[N+]([O-])C1CC[C](C(F)F)C1 + [H] (hydrogen atom)   98.3
C-H   O=[N+]([O-])C1[CH]CC(C(F)F)C1 + [H] (hydrogen atom)  98.2
C-H   O=[N+]([O-])C1[CH]C(C(F)F)CC1 + [H] (hydrogen atom)  98.0
C-C   O=[N+]([O-])C1C[CH]CC1 + F[CH]F                      93.9
C-H   O=[N+]([O-])[C]1CCC(C(F)F)C1 + [H] (hydrogen atom)   93.8
C-N   O=[N+][O-] + FC(F)C1C[CH]CC1                         60.6

### CSC1CCCC(C(N)=O)N1

bond  radicals formed                               bond dissociation enthalpy (kcal/mol)
N-H   CSC1CCCC(C([NH])=O)N1 + [H] (hydrogen atom)   113.5
C-H   CSC1CC[CH]C(C(N)=O)N1 + [H] (hydrogen atom)   99.9
C-N   CSC1CCCC([C]=O)N1 + [NH2] (amino radical)     99.5
C-H   CSC1[CH]CCC(C(N)=O)N1 + [H] (hydrogen atom)   99.3
C-H   CSC1C[CH]CC(C(N)=O)N1 + [H] (hydrogen atom)   98.7
N-H   CSC1CCCC(C(N)=O)[N]1 + [H] (hydrogen atom)    94.4
C-H   [CH2]SC1CCCC(C(N)=O)N1 + [H] (hydrogen atom)  93.2
C-H   CS[C]1CCCC(C(N)=O)N1 + [H] (hydrogen atom)    89.2
C-C   CSC1CCC[CH]N1 + N[C]=O                        81.6
C-S   [CH3] (methyl radical) + NC(=O)C1CCCC([S])N1  73.8
C-S   C[S] + NC(=O)C1CCC[CH]N1                      67.6

### C(=CC1CCc2ccccc21)C1CCNN1

bond  radicals formed                                      bond dissociation enthalpy (kcal/mol)
C-H   [c]1cccc2c1C(C=CC1CCNN1)CC2 + [H] (hydrogen atom)    113.6
C-H   [c]1ccc2c(c1)C(C=CC1CCNN1)CC2 + [H] (hydrogen atom)  113.4
C-H   [c]1ccc2c(c1)CCC2C=CC1CCNN1 + [H] (hydrogen atom)    113.4
C-H   [c]1cccc2c1CCC2C=CC1CCNN1 + [H] (hydrogen atom)      112.5
C-H   [C](=CC1CCNN1)C1CCc2ccccc21 + [H] (hydrogen atom)    109.1
C-H   [C](=CC1CCc2ccccc21)C1CCNN1 + [H] (hydrogen atom)    109.0
C-H   [CH]1CNNC1C=CC1CCc2ccccc21 + [H] (hydrogen atom)     99.1
C-H   [CH]1Cc2ccccc2C1C=CC1CCNN1 + [H] (hydrogen atom)     98.0
C-C   [CH]=CC1CCc2ccccc21 + [CH]1CCNN1                     94.9
C-H   [CH]1CC(C=CC2CCc3ccccc32)NN1 + [H] (hydrogen atom)   93.1
C-C   [CH]=CC1CCNN1 + [CH]1CCc2ccccc21                     89.1
C-H   [CH]1CC(C=CC2CCNN2)c2ccccc21 + [H] (hydrogen atom)   87.3
C-H   C(=CC1CCc2ccccc21)[C]1CCNN1 + [H] (hydrogen atom)    79.2
N-H   C(=CC1CCc2ccccc21)C1CCN[N]1 + [H] (hydrogen atom)    76.9
N-H   C(=CC1CCc2ccccc21)C1CC[N]N1 + [H] (hydrogen atom)    75.9
C-H   C(=CC1CCNN1)[C]1CCc2ccccc21 + [H] (hydrogen atom)    75.2

### CC#CC(N)(O)CC1CCC1

bond  radicals formed                               bond dissociation enthalpy (kcal/mol)
C-C   [CH3] (methyl radical) + [C]#CC(N)(O)CC1CCC1  125.8
C-C   [C]#CC + N[C](O)CC1CCC1                       117.5
O-H   CC#CC(N)([O])CC1CCC1 + [H] (hydrogen atom)    105.6
N-H   CC#CC([NH])(O)CC1CCC1 + [H] (hydrogen atom)   102.1
C-H   CC#CC(N)(O)CC1[CH]CC1 + [H] (hydrogen atom)   100.8
C-H   CC#CC(N)(O)CC1C[CH]C1 + [H] (hydrogen atom)   100.3
C-H   CC#CC(N)(O)[CH]C1CCC1 + [H] (hydrogen atom)   99.6
C-H   CC#CC(N)(O)C[C]1CCC1 + [H] (hydrogen atom)    97.7
C-C   [CH2]C(N)(O)C#CC + [CH]1CCC1                  92.4
C-H   [CH2]C#CC(N)(O)CC1CCC1 + [H] (hydrogen atom)  91.1
C-O   CC#C[C](N)CC1CCC1 + [OH] (hydroxyl radical)   82.1
C-N   CC#C[C](O)CC1CCC1 + [NH2] (amino radical)     75.4
C-C   CC#C[C](N)O + [CH2]C1CCC1                     74.9

### OB(O)C1C=CCC=C1

bond  radicals formed                           bond dissociation enthalpy (kcal/mol)
B-O   [OH] (hydroxyl radical) + O[B]C1C=CCC=C1  150.1
C-H   OB(O)C1C=[C]CC=C1 + [H] (hydrogen atom)   109.7
C-H   OB(O)C1[C]=CCC=C1 + [H] (hydrogen atom)   109.1
C-B   O[B]O + [CH]1C=CCC=C1                     78.5
C-H   OB(O)C1C=C[CH]C=C1 + [H] (hydrogen atom)  75.0
C-H   OB(O)[C]1C=CCC=C1 + [H] (hydrogen atom)   71.7

### CC(C)(C)CC=CC(=O)CC1CC1

bond  radicals formed                                      bond dissociation enthalpy (kcal/mol)
C-H   CC(C)(C)CC=[C]C(=O)CC1CC1 + [H] (hydrogen atom)      109.0
C-H   CC(C)(C)CC=CC(=O)CC1[CH]C1 + [H] (hydrogen atom)     108.7
C-H   CC(C)(C)C[C]=CC(=O)CC1CC1 + [H] (hydrogen atom)      107.0
C-H   CC(C)(C)CC=CC(=O)C[C]1CC1 + [H] (hydrogen atom)      105.9
C-H   [CH2]C(C)(C)CC=CC(=O)CC1CC1 + [H] (hydrogen atom)    102.1
C-C   [CH2]C(C)(C)C + [CH]=CC(=O)CC1CC1                    101.9
C-C   [CH]=CCC(C)(C)C + O=[C]CC1CC1                        96.7
C-C   [CH2]C(=O)C=CCC(C)(C)C + [CH]1CC1                    92.2
C-C   [CH3] (methyl radical) + C[C](C)CC=CC(=O)CC1CC1      87.7
C-H   CC(C)(C)CC=CC(=O)[CH]C1CC1 + [H] (hydrogen atom)     87.2
C-H   CC(C)(C)[CH]C=CC(=O)CC1CC1 + [H] (hydrogen atom)     85.6
C-C   CC(C)(C)CC=C[C]=O + [CH2]C1CC1                       80.0
C-C   C[C](C)C (tert-butyl radical) + [CH2]C=CC(=O)CC1CC1  69.8

### NS(=O)(=O)C1CCS1

bond  radicals formed                            bond dissociation enthalpy (kcal/mol)
N-H   [NH]S(=O)(=O)C1CCS1 + [H] (hydrogen atom)  107.1
C-H   NS(=O)(=O)C1[CH]CS1 + [H] (hydrogen atom)  100.1
C-H   NS(=O)(=O)C1C[CH]S1 + [H] (hydrogen atom)  95.4
C-H   NS(=O)(=O)[C]1CCS1 + [H] (hydrogen atom)   93.1
N-S   [NH2] (amino radical) + O=[S](=O)C1CCS1    78.0
C-S   N[S](=O)=O + [CH]1CCS1                     69.6

### Cc1ccnc(C(F)(F)F)c1CSc1nc(OC(F)(F)F)co1

bond  radicals formed                                                    bond dissociation enthalpy (kcal/mol)
C-F   Cc1ccnc(C(F)(F)F)c1CSc1nc(O[C](F)F)co1 + [F] (fluorine atom)       127.6
C-H   Cc1ccnc(C(F)(F)F)c1CSc1nc(OC(F)(F)F)[c]o1 + [H] (hydrogen atom)    123.7
C-F   Cc1ccnc([C](F)F)c1CSc1nc(OC(F)(F)F)co1 + [F] (fluorine atom)       119.4
C-O   Cc1ccnc(C(F)(F)F)c1CSc1n[c]co1 + [O]C(F)(F)F                       114.1
C-H   Cc1[c]cnc(C(F)(F)F)c1CSc1nc(OC(F)(F)F)co1 + [H] (hydrogen atom)    113.6
C-H   Cc1c[c]nc(C(F)(F)F)c1CSc1nc(OC(F)(F)F)co1 + [H] (hydrogen atom)    108.4
C-C   [CH3] (methyl radical) + FC(F)(F)Oc1coc(SCc2[c]ccnc2C(F)(F)F)n1    104.5
C-C   Cc1ccn[c]c1CSc1nc(OC(F)(F)F)co1 + F[C](F)F                         102.2
C-C   Cc1[c]c(C(F)(F)F)ncc1 + [CH2]Sc1nc(OC(F)(F)F)co1                   97.0
C-S   Cc1ccnc(C(F)(F)F)c1C[S] + FC(F)(F)Oc1co[c]n1                       96.0
C-H   [CH2]c1ccnc(C(F)(F)F)c1CSc1nc(OC(F)(F)F)co1 + [H] (hydrogen atom)  91.1
C-H   Cc1ccnc(C(F)(F)F)c1[CH]Sc1nc(OC(F)(F)F)co1 + [H] (hydrogen atom)   89.4
C-O   Cc1ccnc(C(F)(F)F)c1CSc1nc([O])co1 + F[C](F)F                       71.6
C-S   [CH2]c1c(C)ccnc1C(F)(F)F + FC(F)(F)Oc1coc([S])n1                   55.6